# Calculated reaction energies (isolated molecules, 298.15 K, ±3 kJ/mol)

reaction: type; reaction enthalpy (kJ/mol); Gibbs energy of reaction (kJ/mol)
O=Cc1cccc(F)n1 + water, O → OC(O)c1cccc(F)n1: hydration of the carbonyl group; -24.9; 22.3
O=Cc1cccc(F)n1 + hydrogen peroxide, OO → O=C(O)c1cccc(F)n1 + water, O: oxidation of the C(=O)-H group with hydrogen peroxide; -365.5; -358.4
O=Cc1cccc(O)n1 + nitric acid, O[N+](=O)[O-] → O=Cc1ccc([N+](=O)[O-])c(O)n1 + water, O: nitration of the aromatic ring with nitric acid; -108.6; -101.5
O=Cc1cccc(O)n1 + chlorine, ClCl → O=Cc1ccc(Cl)c(O)n1 + hydrogen chloride, Cl: chlorination of the aromatic ring; -110.9; -108.8
O=[N+]([O-])c1cccc(-c2ccccc2)n1 + chlorine, ClCl → O=[N+]([O-])c1cccc(-c2ccccc2Cl)n1 + hydrogen chloride, Cl: chlorination of the aromatic ring; -112.2; -109.1
O=[N+]([O-])c1cccc(-c2ccccc2)n1 + chlorine, ClCl → O=[N+]([O-])c1nc(-c2ccccc2)ccc1Cl + hydrogen chloride, Cl: chlorination of the aromatic ring; -96.2; -95.1
O=[N+]([O-])c1cccc(C(F)(F)F)n1 + 3 hydrogen, [H][H] → Nc1cccc(C(F)(F)F)n1 + 2 water, O: reduction of the nitro group with hydrogen; -504.0; -490.2